# Calculated bond lengths and angles (isolated molecules, atoms numbered as in the SMILES, hydrogens last)

## COc1ccc([C@@H]2CC[C@H](SC)C2=O)cc1

bond	length (Å)
C1-O2	1.413
O2-C3	1.360
C3:C4	1.389
C4:C5	1.397
C5:C6	1.386
C6-C7	1.501
C7-C8	1.535
C8-C9	1.535
C9-C10	1.526
C10-S11	1.819
S11-C12	1.800
C10-C13	1.520
C13=O14	1.207
C6:C15	1.400
C15:C16	1.382
C16:C3	1.397
C13-C7	1.533
C1-H17	1.091
C1-H18	1.085
C1-H19	1.091
C4-H20	1.079
C5-H21	1.083
C7-H22	1.096
C8-H23	1.088
C8-H24	1.090
C9-H25	1.089
C9-H26	1.092
C10-H27	1.088
C12-H28	1.088
C12-H29	1.087
C12-H30	1.087
C15-H31	1.084
C16-H32	1.081

angle	value (degrees)
C1-O2-C3	116.8
O2-C3-C4	124.6
O2-C3-C16	115.7
C4-C3-C16	119.7
C3-C4-C5	119.3
C4-C5-C6	121.6
C5-C6-C7	121.4
C5-C6-C15	118.2
C7-C6-C15	120.4
C6-C7-C8	116.2
C6-C7-C13	114.2
C8-C7-C13	104.2
C7-C8-C9	104.4
C8-C9-C10	104.1

## O=C(c1ccsn1)N(c1nccnc1CO)C(F)(F)F

bond	length (Å)
O1=C2	1.206
C2-C3	1.491
C3:C4	1.416
C4:C5	1.367
C5:S6	1.699
S6:N7	1.635
C2-N8	1.402
N8-C9	1.433
C9:N10	1.317
N10:C11	1.339
C11:C12	1.382
C12:N13	1.339
N13:C14	1.324
C14-C15	1.504
C15-O16	1.403
N8-C17	1.431
C17-F18	1.322
C17-F19	1.334
C17-F20	1.327
N7:C3	1.322
C14:C9	1.401
C4-H21	1.077
C5-H22	1.077
C11-H23	1.080
C12-H24	1.081
C15-H25	1.093
C15-H26	1.093
O16-H27	0.966

angle	value (degrees)
O1-C2-C3	120.7
O1-C2-N8	122.5
C3-C2-N8	116.7
C2-C3-C4	121.6
C2-C3-N7	121.7
C4-C3-N7	116.6
C3-C4-C5	109.6
C4-C5-S6	109.1
C5-S6-N7	95.6
S6-N7-C3	109.0
C2-N8-C9	120.0
C2-N8-C17	116.2
C9-N8-C17	116.7
N8-C9-N10	116.9

## CN(C)[C@@](C)(c1nn[nH]n1)[C@H]1CNCC[C@@H]2CCCCS[C@H]2C1

bond	length (Å)
C1-N2	1.457
N2-C3	1.457
N2-C4	1.481
C4-C5	1.531
C4-C6	1.515
C6:N7	1.361
N7:N8	1.307
N8:N9	1.316
N9:N10	1.323
C4-C11	1.551
C11-C12	1.532
C12-N13	1.456
N13-C14	1.455
C14-C15	1.531
C15-C16	1.542
C16-C17	1.529
C17-C18	1.528
C18-C19	1.538
C19-C20	1.522
C20-S21	1.830
S21-C22	1.825
C22-C23	1.536
N10:C6	1.329
C23-C11	1.542
C22-C16	1.538
C1-H24	1.086
C1-H25	1.097
C1-H26	1.089
C3-H27	1.086
C3-H28	1.088
C3-H29	1.100
C5-H30	1.087
C5-H31	1.088
C5-H32	1.086
N9-H33	1.005
C11-H34	1.087
C12-H35	1.097
C12-H36	1.090
N13-H37	1.009
C14-H38	1.091
C14-H39	1.101
C15-H40	1.093
C15-H41	1.091
C16-H42	1.093
C17-H43	1.091
C17-H44	1.093
C18-H45	1.093
C18-H46	1.092
C19-H47	1.092
C19-H48	1.090
C20-H49	1.091
C20-H50	1.089
C22-H51	1.091
C23-H52	1.091
C23-H53	1.091

angle	value (degrees)
C1-N2-C3	108.7
C1-N2-C4	114.9
C3-N2-C4	113.6
N2-C4-C5	108.7
N2-C4-C6	110.8
N2-C4-C11	109.8
C5-C4-C6	109.3
C5-C4-C11	110.8
C6-C4-C11	107.4
C4-C6-N7	123.7
C4-C6-N10	124.7
N7-C6-N10	111.5
C6-N7-N8	106.8
N7-N8-N9	105.5

## C=C(/C=C/CCl)CC

bond	length (Å)
C1=C2	1.341
C2-C3	1.463
C3=C4	1.339
C4-C5	1.485
C5-Cl6	1.800
C2-C7	1.505
C7-C8	1.520
C1-H9	1.081
C1-H10	1.079
C3-H11	1.086
C4-H12	1.082
C5-H13	1.086
C5-H14	1.086
C7-H15	1.093
C7-H16	1.093
C8-H17	1.089
C8-H18	1.088
C8-H19	1.089

angle	value (degrees)
C1-C2-C3	118.8
C1-C2-C7	123.3
C3-C2-C7	117.9
C2-C3-C4	125.6
C3-C4-C5	122.4
C4-C5-Cl6	110.7
C2-C7-C8	115.4